## Isomers (calculated, gas phase, 298.15 K)

### C11H17N3O2S (±0.3 kcal/mol)

isomer,relative enthalpy (kcal/mol)
CN([C@@H]1CCCO1)[C@@H]1CCOc2cn[nH]c2S1,0.0
CN([C@@H]1CCCO1)[C@H]1CCOc2cn[nH]c2S1,0.3

### C7H8N2O3 (±0.2 kcal/mol)

isomer,relative enthalpy (kcal/mol)
CC(=O)O[C@@H]1NC(=O)[C@@H]1CC#N,0.0
CC(=O)O[C@@H]1NC(=O)[C@H]1CC#N,0.3

### C5H8O3Si (±0.4 kcal/mol)

isomer,relative enthalpy (kcal/mol)
C#CCO[SiH2]CC(=O)O,0.0
CC(=O)OCC([SiH3])=C=O,3.5
C#C[SiH2]OCC(=O)OC,4.6
C#CCCO[SiH2]C(=O)O,6.1
O=CCC(=O)/C=C(\O)[SiH3],12.9
CC(=O)CC(=O)C(=O)[SiH3],13.9
O=C([SiH3])CC(=O)[C@@H]1CO1,41.1
C#CCOC(=O)OC[SiH3],41.4

### C8H11P (±0.4 kcal/mol)

isomer,relative enthalpy (kcal/mol)
C[P@@H]c1ccc(C)cc1,0.0
CC[P@@H]c1ccccc1,3.0
PCCc1ccccc1,4.8

### C14H23BN2O4 (±0.3 kcal/mol)

isomer,relative enthalpy (kcal/mol)
COc1ccccc1[C@@H](CN(N)[C@@H]1CCCCO1)B(O)O,0.0
COc1ccccc1[C@@H](CN(N)[C@H]1CCCCO1)B(O)O,4.1

### C5H9F3N2 (±0.2 kcal/mol)

isomer,relative enthalpy (kcal/mol)
CN(C)[C@@H]1N[C@H]1C(F)(F)F,0.0
CN(C)[C@@H]1N[C@@H]1C(F)(F)F,3.0

### C6H11F3N2O (±0.5 kcal/mol)

isomer,relative enthalpy (kcal/mol)
N[C@@H]1CCC[C@@H](OC(F)(F)F)N1,0.0
NC[C@@H]1CN(C(F)(F)F)CCO1,17.3

### C12H13ClO (±0.2 kcal/mol)

isomer,relative enthalpy (kcal/mol)
C=C(C)/C=C/OCc1ccc(Cl)cc1,0.0
C=C(C)/C=C\OCc1ccc(Cl)cc1,2.1